# Conformers of N#C[C@](N)(CC(=O)O)Cc1ccc([N+](=O)[O-])cc1, calculated (gas phase, atoms numbered as in the SMILES, hydrogens last, ±0.004 eV)

| conformer | shape | energy above the lowest (eV) |
| --- | --- | --- |
| 1 | C2-C3-N4-H19 -58°; C2-C3-C5-C6 62°; C3-C5-C6-O7 14°; C5-C6-O8-H23 -178°; C2-C3-C9-C10 -65°; hydrogen bond N4-H···O7 2.17 Å | 0.000 |
| 2 | C2-C3-N4-H19 61°; C2-C3-C5-C6 62°; C3-C5-C6-O7 11°; C5-C6-O8-H23 -179°; C2-C3-C9-C10 63°; hydrogen bond N4-H···O7 2.17 Å | 0.031 |
| 3 | C2-C3-N4-H19 57°; C2-C3-C5-C6 179°; C3-C5-C6-O7 -4°; C5-C6-O8-H23 178°; C2-C3-C9-C10 71°; hydrogen bond N4-H···O7 2.28 Å | 0.063 |
| 4 | C2-C3-N4-H19 178°; C2-C3-C5-C6 177°; C3-C5-C6-O7 -8°; C5-C6-O8-H23 178°; C2-C3-C9-C10 -67°; hydrogen bond N4-H···O7 2.21 Å | 0.071 |
| 5 | C2-C3-N4-H19 -48°; C2-C3-C5-C6 -176°; C3-C5-C6-O7 140°; C5-C6-O8-H23 5°; C2-C3-C9-C10 -66°; hydrogen bond O8-H···N4 1.82 Å | 0.080 |